# Tautomers, calculated (gas phase, 298.15 K, ±3 kJ/mol)

tautomer A: tautomer B; ΔH (A to B) (kJ/mol); ΔG (A to B) (kJ/mol)
- Cc1ccc(C(=O)C(=O)C(N)=O)cc1: C=C1C=CC(C(=O)C(=O)C(N)=O)C=C1; 130; 133
- Cc1ccc(C(=O)C(=O)C(N)=O)cc1: C=C1C=CC(C(=O)C(=O)C(=N)O)C=C1; 186; 190
- Cc1ccc(C(=O)C(=O)C(N)=O)cc1: Cc1ccc(C(=O)C(=O)C(=N)O)cc1; 52; 54
- Cc1ccc(C(=O)C(=O)C(N)=O)cc1: C=c1ccc(=C(O)C(=O)C(=N)O)cc1; 144; 151